**Calculated bond lengths and angles of C(#C[C@H]1CCC[C@@H]2CCOC[C@@H]2C1)c1ccccc1 (gas phase, atoms numbered as in the SMILES, hydrogens last)**

bond,length (Å)
C1#C2,1.210
C2-C3,1.466
C3-C4,1.537
C4-C5,1.528
C5-C6,1.530
C6-C7,1.533
C7-C8,1.529
C8-C9,1.516
C9-O10,1.416
O10-C11,1.415
C11-C12,1.524
C12-C13,1.532
C1-C14,1.431
C14:C15,1.399
C15:C16,1.389
C16:C17,1.391
C17:C18,1.391
C18:C19,1.388
C13-C3,1.540
C19:C14,1.399
C12-C7,1.535

angle,value (degrees)
C2-C1-C14,179.6
C1-C2-C3,178.8
C2-C3-C4,110.6
C2-C3-C13,110.7
C4-C3-C13,114.1
C3-C4-C5,116.3
C4-C5-C6,113.1
C5-C6-C7,116.5
C6-C7-C8,109.8
C6-C7-C12,114.4
C8-C7-C12,110.5
C7-C8-C9,111.7
C8-C9-O10,110.9
C9-O10-C11,110.1